# Reaction thermochemistry, calculated (isolated molecules, 298.15 K, ±0.5 to 1.1 kcal/mol)

reaction	type	reaction enthalpy (kcal/mol)
CC(C)c1csc(CO)n1 + ClCl (chlorine) = CC(C)c1csc(C(O)Cl)n1 + Cl (hydrogen chloride)	chlorination of a saturated carbon	-32.2
CC(C)c1csc(CO)n1 + C (methane) = CO (methanol) + Cc1nc(C(C)C)cs1	exchange of groups with methane	4.9
CC(C)c1csc(CO)n1 + O[N+](=O)[O-] (nitric acid) = CC(C)c1nc(CO)sc1[N+](=O)[O-] + O (water)	nitration of the aromatic ring with nitric acid	-23.7
CC(C)c1csc(CO)n1 = CC(C)c1csc(C=O)n1 + [H][H] (hydrogen)	loss of hydrogen from the alcohol	16.6
COCC=[N+]=[N-] + ClCl (chlorine) = COC(Cl)C=[N+]=[N-] + Cl (hydrogen chloride)	chlorination of a saturated carbon	-32.2
COCC=[N+]=[N-] + O (water) = COCCO + N#N (nitrogen)	exchange of diazo nitrogen for water	-58.1
COCC=[N+]=[N-] + ClCl (chlorine) = [N-]=[N+]=CCOCCl + Cl (hydrogen chloride)	chlorination of a saturated carbon	-31.7
COCC=[N+]=[N-] + C (methane) = C=[N+]=[N-] (diazomethane) + CCOC	exchange of groups with methane	2.9
CC(=O)CC(C)=C=O + C#N (hydrogen cyanide) = CC(=C=O)CC(C)(O)C#N	addition of hydrogen cyanide to the carbonyl group	-10.7
CC(=O)CC(C)=C=O + NO (hydroxylamine) = CC(=C=O)CC(C)=NO + O (water)	oxime formation	-11.8
CC(=O)CC(C)=C=O + C (methane) = CC(C)=C=O + CC(C)=O (acetone)	exchange of groups with methane	1.9
CC(=O)CC(C)=C=O + O (water) = CC(=C=O)CC(C)(O)O	hydration of the carbonyl group	-7.3
OCCC1C2C=CC=CC21 + Br (hydrogen bromide) = OCCC1C2C=CCC(Br)C21	addition of hydrogen bromide to the C=C bond	-13.4
OCCC1C2C=CC=CC21 + C=C (ethylene) = OCCC1C2C3C=CC(CC3)C12	Diels-Alder reaction with ethylene	-25.2
OCCC1C2C=CC=CC21 + [H][H] (hydrogen) = OCCC1CC=CC=CC1	opening of the three-membered ring with hydrogen	-25.6
OCCC1C2C=CC=CC21 + [H][H] (hydrogen) = OCCCC1C=CC=CC1	opening of the three-membered ring with hydrogen	-27.8
CC(=O)Oc1cc(Br)no1 + O (water) = CC(=O)O (acetic acid) + Oc1cc(Br)no1	hydrolysis of the C(=O)-O bond	-4.1
CC(=O)Oc1cc(Br)no1 + ClCl (chlorine) = CC(=O)Oc1onc(Br)c1Cl + Cl (hydrogen chloride)	chlorination of the aromatic ring	-22.2
CC(=O)Oc1cc(Br)no1 + C (methane) = CC (ethane) + O=COc1cc(Br)no1	exchange of groups with methane	11.2
CC(=O)Oc1cc(Br)no1 + ClCl (chlorine) = O=C(CCl)Oc1cc(Br)no1 + Cl (hydrogen chloride)	chlorination of a saturated carbon	-21.5
COC(=O)OCS(C)(=O)=O + ClCl (chlorine) = COC(=O)OCS(=O)(=O)CCl + Cl (hydrogen chloride)	chlorination of a saturated carbon	-22.8
COC(=O)OCS(C)(=O)=O + O (water) = COC(=O)O + CS(=O)(=O)CO	hydrolysis of the C(=O)-O bond	-1.2
COC(=O)OCS(C)(=O)=O + ClCl (chlorine) = CS(=O)(=O)COC(=O)OCCl + Cl (hydrogen chloride)	chlorination of a saturated carbon	-27.5
COC(=O)OCS(C)(=O)=O + O (water) = CO (methanol) + CS(=O)(=O)COC(=O)O	hydrolysis of the C(=O)-O bond	5.3
COC(=O)C(F)NC(=O)c1ccccc1 + ClCl (chlorine) = COC(=O)C(F)NC(=O)c1cccc(Cl)c1 + Cl (hydrogen chloride)	chlorination of the aromatic ring	-28.8
COC(=O)C(F)NC(=O)c1ccccc1 + ClCl (chlorine) = COC(=O)C(F)(Cl)NC(=O)c1ccccc1 + Cl (hydrogen chloride)	chlorination of a saturated carbon	-24.6
COC(=O)C(F)NC(=O)c1ccccc1 + ClCl (chlorine) = COC(=O)C(F)NC(=O)c1ccc(Cl)cc1 + Cl (hydrogen chloride)	chlorination of the aromatic ring	-29.1
COC(=O)C(F)NC(=O)c1ccccc1 + O[N+](=O)[O-] (nitric acid) = COC(=O)C(F)NC(=O)c1ccccc1[N+](=O)[O-] + O (water)	nitration of the aromatic ring with nitric acid	-24.3
C=CC1(N(C)C)CCc2c(csc2S(C)(=O)=O)C1 + Br (hydrogen bromide) = CN(C)C1(CCBr)CCc2c(csc2S(C)(=O)=O)C1	addition of hydrogen bromide to the C=C bond	-15.4
C=CC1(N(C)C)CCc2c(csc2S(C)(=O)=O)C1 + Br (hydrogen bromide) = CC(Br)C1(N(C)C)CCc2c(csc2S(C)(=O)=O)C1	addition of hydrogen bromide to the C=C bond	-15.1
C=CC1(N(C)C)CCc2c(csc2S(C)(=O)=O)C1 + ClCl (chlorine) = C=CC1(N(C)C)CCc2c(S(C)(=O)=O)sc(Cl)c2C1 + Cl (hydrogen chloride)	chlorination of the aromatic ring	-26.2
C=CC1(N(C)C)CCc2c(csc2S(C)(=O)=O)C1 + O[N+](=O)[O-] (nitric acid) = C=CC1(N(C)C)CCc2c(S(C)(=O)=O)sc([N+](=O)[O-])c2C1 + O (water)	nitration of the aromatic ring with nitric acid	-25.7
CS(=O)(=O)c1cscc1C=O + ClCl (chlorine) = CS(=O)(=O)c1csc(Cl)c1C=O + Cl (hydrogen chloride)	chlorination of the aromatic ring	-23.8
CS(=O)(=O)c1cscc1C=O + C#N (hydrogen cyanide) = CS(=O)(=O)c1cscc1C(O)C#N	addition of hydrogen cyanide to the carbonyl group	-14.9
CS(=O)(=O)c1cscc1C=O + NO (hydroxylamine) = CS(=O)(=O)c1cscc1C=NO + O (water)	oxime formation	-14.0
CS(=O)(=O)c1cscc1C=O + O[N+](=O)[O-] (nitric acid) = CS(=O)(=O)c1csc([N+](=O)[O-])c1C=O + O (water)	nitration of the aromatic ring with nitric acid	-20.8
CC(=O)Nc1c[nH]c2cc(C(C)C)ccc12 + ClCl (chlorine) = CC(=O)Nc1c[nH]c2cc(C(C)(C)Cl)ccc12 + Cl (hydrogen chloride)	chlorination of a saturated carbon	-31.4
CC(=O)Nc1c[nH]c2cc(C(C)C)ccc12 + O[N+](=O)[O-] (nitric acid) = CC(=O)Nc1c[nH]c2cc(C(C)C)c([N+](=O)[O-])cc12 + O (water)	nitration of the aromatic ring with nitric acid	-28.6
CC(=O)Nc1c[nH]c2cc(C(C)C)ccc12 + ClCl (chlorine) = CC(=O)Nc1c[nH]c2cc(C(C)C)c(Cl)cc12 + Cl (hydrogen chloride)	chlorination of the aromatic ring	-28.4
CC(=O)Nc1c[nH]c2cc(C(C)C)ccc12 + C (methane) = CC(=O)Nc1c[nH]c2cc(C)ccc12 + CCC (propane)	exchange of groups with methane	3.8
Fc1cc(Cc2ccccc2)[nH]n1 + ClCl (chlorine) = Fc1cc(C(Cl)c2ccccc2)[nH]n1 + Cl (hydrogen chloride)	chlorination of a saturated carbon	-27.3
Fc1cc(Cc2ccccc2)[nH]n1 + O[N+](=O)[O-] (nitric acid) = O=[N+]([O-])c1ccccc1Cc1cc(F)n[nH]1 + O (water)	nitration of the aromatic ring with nitric acid	-29.2
Fc1cc(Cc2ccccc2)[nH]n1 + ClCl (chlorine) = Fc1cc(Cc2ccccc2Cl)[nH]n1 + Cl (hydrogen chloride)	chlorination of the aromatic ring	-29.8
Fc1cc(Cc2ccccc2)[nH]n1 + C (methane) = Cc1cc(F)n[nH]1 + Cc1ccccc1 (toluene)	exchange of groups with methane	2.9
CSc1cc(S)ccn1 + O[N+](=O)[O-] (nitric acid) = CSc1cc(S)c([N+](=O)[O-])cn1 + O (water)	nitration of the aromatic ring with nitric acid	-26.3
CSc1cc(S)ccn1 + ClCl (chlorine) = CSc1cc(S)cc(Cl)n1 + Cl (hydrogen chloride)	chlorination of the aromatic ring	-30.6
CSc1cc(S)ccn1 + OO (hydrogen peroxide) = CS(=O)c1cc(S)ccn1 + O (water)	oxidation of the sulfur atom with hydrogen peroxide	-49.2
CSc1cc(S)ccn1 + O[N+](=O)[O-] (nitric acid) = CSc1cc(S)cc([N+](=O)[O-])n1 + O (water)	nitration of the aromatic ring with nitric acid	-28.8